## Bond dissociation enthalpies, calculated (isolated molecules, 298.15 K, some bonds left out, machine-learned potential, ±2 kJ/mol)

### O=C(CCCO)N=CCCl

bond: radicals formed; bond dissociation enthalpy (kJ/mol)
C-Cl: [CH2]C=NC(=O)CCCO + [Cl]; 297.5
C-C: O=[C]N=CCCl + [CH2]CCO; 307.4
C-N: O=[C]CCCO + [N]=CCCl; 328.8
C-H: O=C(CCCO)N=C[CH]Cl + [H]; 360.6
C-C: [CH2]C(=O)N=CCCl + [CH2]CO; 363.4
C-C: [CH2]CC(=O)N=CCCl + [CH2]O; 370.1
C-C: [CH]=NC(=O)CCCO + [CH2]Cl; 373.5
C-H: O=C([CH]CCO)N=CCCl + [H]; 389.0
C-H: O=C(CC[CH]O)N=CCCl + [H]; 394.2
C-O: [CH2]CCC(=O)N=CCCl + [OH]; 403.6
C-H: O=C(C[CH]CO)N=CCCl + [H]; 418.1
C-H: O=C(CCCO)N=[C]CCl + [H]; 421.9
O-H: [O]CCCC(=O)N=CCCl + [H]; 445.6

### O=C(CCO)N=CCCO

C-C: [CH2]C=NC(=O)CCO + [CH2]O; 324.3
C-C: O=[C]N=CCCO + [CH2]CO; 325.5
C-N: O=[C]CCO + [N]=CCCO; 328.4
C-C: [CH2]C(=O)N=CCCO + [CH2]O; 350.2
C-H: O=C(CCO)N=C[CH]CO + [H]; 371.0
C-H: O=C(CCO)N=CC[CH]O + [H]; 389.0
C-H: O=C([CH]CO)N=CCCO + [H]; 394.1
C-C: [CH]=NC(=O)CCO + [CH2]CO; 396.4
C-O: [CH2]CC=NC(=O)CCO + [OH]; 402.4
C-H: O=C(C[CH]O)N=CCCO + [H]; 404.8
C-O: [CH2]CC(=O)N=CCCO + [OH]; 405.4
C-H: O=C(CCO)N=[C]CCO + [H]; 411.5
O-H: [O]CCC(=O)N=CCCO + [H]; 449.1
O-H: [O]CCC=NC(=O)CCO + [H]; 449.5

### O=C(CCO)N=Cc1ccccc1

C-C: O=[C]N=Cc1ccccc1 + [CH2]CO; 288.4
C-N: O=[C]CCO + [N]=Cc1ccccc1; 334.4
C-C: [CH2]C(=O)N=Cc1ccccc1 + [CH2]O; 350.7
C-H: O=C([CH]CO)N=Cc1ccccc1 + [H]; 394.1
C-H: O=C(C[CH]O)N=Cc1ccccc1 + [H]; 395.9
C-O: [CH2]CC(=O)N=Cc1ccccc1 + [OH]; 402.5
C-H: O=C(CCO)N=[C]c1ccccc1 + [H]; 416.9
O-H: [O]CCC(=O)N=Cc1ccccc1 + [H]; 450.5
C-C: [CH]=NC(=O)CCO + [c]1ccccc1; 453.8
C-H: O=C(CCO)N=Cc1cc[c]cc1 + [H]; 472.4
C-H: O=C(CCO)N=Cc1c[c]ccc1 + [H]; 472.5
C-H: O=C(CCO)N=Cc1[c]cccc1 + [H]; 474.4

### O=C(CCO)N=Cc1cccs1

C-C: O=[C]N=Cc1cccs1 + [CH2]CO; 286.3
C-N: O=[C]CCO + [N]=Cc1cccs1; 339.8
C-C: [CH2]C(=O)N=Cc1cccs1 + [CH2]O; 350.6
C-H: O=C([CH]CO)N=Cc1cccs1 + [H]; 393.1
C-H: O=C(C[CH]O)N=Cc1cccs1 + [H]; 396.1
C-O: [CH2]CC(=O)N=Cc1cccs1 + [OH]; 402.2
C-H: O=C(CCO)N=[C]c1cccs1 + [H]; 415.4
O-H: [O]CCC(=O)N=Cc1cccs1 + [H]; 450.1
C-C: [CH]=NC(=O)CCO + [c]1cccs1; 478.8
C-H: O=C(CCO)N=Cc1c[c]cs1 + [H]; 485.7
C-H: O=C(CCO)N=Cc1[c]ccs1 + [H]; 485.9
C-H: O=C(CCO)N=Cc1cc[c]s1 + [H]; 491.4

### O=C(CCc1ccccc1)N=CB(O)O

C-C: O=[C]N=CB(O)O + [CH2]Cc1ccccc1; 282.1
C-N: O=[C]CCc1ccccc1 + [N]=CB(O)O; 307.0
C-C: [CH2]C(=O)N=CB(O)O + [CH2]c1ccccc1; 307.3
C-H: O=C(C[CH]c1ccccc1)N=CB(O)O + [H]; 369.4
C-H: O=C([CH]Cc1ccccc1)N=CB(O)O + [H]; 387.7
C-H: O=C(CCc1ccccc1)N=[C]B(O)O + [H]; 388.6
C-B: [CH]=NC(=O)CCc1ccccc1 + O[B]O; 436.4
C-C: [CH2]CC(=O)N=CB(O)O + [c]1ccccc1; 437.1
C-H: O=C(CCc1c[c]ccc1)N=CB(O)O + [H]; 470.9
C-H: O=C(CCc1[c]cccc1)N=CB(O)O + [H]; 472.1
C-H: O=C(CCc1cc[c]cc1)N=CB(O)O + [H]; 472.7
O-H: [O]B(O)C=NC(=O)CCc1ccccc1 + [H]; 486.6

### O=C(CCl)N=CC(F)(F)F

C-C: O=[C]N=CC(F)(F)F + [CH2]Cl; 264.4
C-Cl: [CH2]C(=O)N=CC(F)(F)F + [Cl]; 314.4
C-N: O=[C]CCl + [N]=CC(F)(F)F; 317.2
C-H: O=C([CH]Cl)N=CC(F)(F)F + [H]; 379.0
C-C: [CH]=NC(=O)CCl + F[C](F)F; 390.6
C-H: O=C(CCl)N=[C]C(F)(F)F + [H]; 424.7
C-F: O=C(CCl)N=C[C](F)F + [F]; 469.5